Computed bonds broken and formed (isolated molecules, 298.15 K, bond dissociation enthalpies in kJ/mol, machine-learned potential, ±2 kJ/mol)

CCCC(Br)CC + O → CCO + CCCCBr; broken C-C in CCCC(Br)CC 371.6, O-H in O 496.4; formed C-O in CCO 392.7, C-H in CCCCBr 412.9; ΔH 868.0 - 805.6 = 62.4 kJ/mol

COCC(O)CF + BrBr → COCC(O)Br + FCBr; broken C-C in COCC(O)CF 369.4, Br-Br in BrBr 192.5; formed C-Br in COCC(O)Br 285.3, C-Br in FCBr 291.9; ΔH 561.9 - 577.2 = -15.3 kJ/mol

CN(C)c1cnccn1 + O → Oc1cnccn1 + CNC; broken C-N in CN(C)c1cnccn1 402.9, O-H in O 496.4; formed C-O in Oc1cnccn1 477.8, N-H in CNC 392.6; ΔH 899.3 - 870.4 = 28.9 kJ/mol